Electron affinities of radicals (calculated, isolated molecules, 298.15 K, machine-learned potential, ±0.4 kcal/mol)

radical: anion; electron affinity (kcal/mol)
[O]c1nc(Br)n[nH]1: [O-]c1nc(Br)n[nH]1; 73.5
OC1=NC(Br)=N[N]1: Oc1nc(Br)n[n-]1; 78.6